Calculated positions (Å), relaxed molecules. Atoms in the order of the SMILES, hydrogens last

# COC(CB(O)O)(OC)S(C)(=O)=O

{"atoms": ["C", "O", "C", "C", "B", "O", "O", "O", "C", "S", "C", "O", "O", "H", "H", "H", "H", "H", "H", "H", "H", "H", "H", "H", "H", "H"],
 "positions": [[1.14, 0.1, 2.36], [1.33, 0.21, 0.95], [0.24, 0.0, 0.1], [-1.1, 0.47, 0.64], [-2.26, 0.74, -0.42], [-2.64, -0.09, -1.41], [-2.93, 1.92, -0.25], [0.59, 0.52, -1.14], [0.72, 1.94, -1.17], [0.19, -1.82, -0.22], [1.77, -2.15, -0.91], [-0.81, -2.1, -1.23], [0.08, -2.47, 1.05], [0.74, -0.87, 2.63], [2.13, 0.22, 2.79], [0.49, 0.89, 2.73], [-0.93, 1.4, 1.18], [-1.45, -0.25, 1.39], [-2.1, -0.88, -1.48], [-3.64, 2.0, -0.88], [1.02, 2.18, -2.18], [1.48, 2.27, -0.46], [-0.23, 2.43, -0.95], [2.53, -1.8, -0.22], [1.84, -1.64, -1.87], [1.81, -3.23, -1.03]]}

# CSCC(=O)SCCC(=O)O

{"atoms": ["C", "S", "C", "C", "O", "S", "C", "C", "C", "O", "O", "H", "H", "H", "H", "H", "H", "H", "H", "H", "H"],
 "positions": [[0.32, 1.59, 2.97], [1.35, 0.16, 2.62], [0.06, -1.08, 2.35], [-0.64, -0.82, 1.04], [-1.52, -0.01, 0.92], [0.0, -1.79, -0.3], [-0.99, -1.09, -1.63], [-0.44, 0.23, -2.13], [0.87, 0.07, -2.84], [1.33, -0.98, -3.23], [1.49, 1.25, -3.03], [-0.27, 1.43, 3.86], [1.0, 2.42, 3.13], [-0.33, 1.81, 2.13], [0.57, -2.05, 2.34], [-0.66, -1.05, 3.16], [-2.0, -0.96, -1.26], [-0.99, -1.83, -2.43], [-1.13, 0.69, -2.84], [-0.32, 0.94, -1.31], [2.31, 1.05, -3.51]]}